**Heats of reaction (computed, gas phase, 298.15 K, machine-learned potential, ±3 kJ/mol)**

reaction	type	heat of reaction (kJ/mol)
COC(=O)CCCc1cccc(C)c1 → COC(=O)CC=Cc1cccc(C)c1 + hydrogen, [H][H]	reverse of the hydrogenation of the C=C bond	116
COC(=O)CC1CC=CCC1c1cccc(C)c1 → COC(=O)CC=Cc1cccc(C)c1 + 1,3-butadiene, C=CC=C	reverse of the Diels-Alder reaction with 1,3-butadiene	161
COC(=O)CC(Br)Cc1cccc(C)c1 → COC(=O)CC=Cc1cccc(C)c1 + hydrogen bromide, Br	reverse of the addition of hydrogen bromide to the C=C bond	67
COC(=O)CC(Br)C(Br)c1cccc(C)c1 → COC(=O)CC=Cc1cccc(C)c1 + bromine, BrBr	reverse of the addition of bromine to the C=C bond	111
ethane, CC + CC(C)N1CCCC1 → CC(C)(C)N1CCCC1 + methane, C	reverse of the exchange of groups with methane	-14
CC(C)(C)N1CCCC1Cl + hydrogen chloride, Cl → CC(C)(C)N1CCCC1 + chlorine, ClCl	reverse of the chlorination of a saturated carbon	159
CC(C)(CCl)N1CCCC1 + hydrogen chloride, Cl → CC(C)(C)N1CCCC1 + chlorine, ClCl	reverse of the chlorination of a saturated carbon	118